Enthalpies of homolysis, calculated (gas phase, 298.15 K, some bonds left out, machine-learned potential, ±2 kJ/mol)

C=CC=[N+](C)[O-]

bond: radicals formed, enthalpy of homolysis (kJ/mol)
C-C: [CH]=C (vinyl radical) + [CH]=[N+](C)[O-], 510
C-H: [CH]=CC=[N+](C)[O-] + [H] (hydrogen atom), 466
C-H: C=[C]C=[N+](C)[O-] + [H] (hydrogen atom), 389
C-H: C=C[C]=[N+](C)[O-] + [H] (hydrogen atom), 474
C-H: [CH2][N+]([O-])=CC=C + [H] (hydrogen atom), 377

O=C(O)N1CCCC1=O

C-O: O=[C]N1CCCC1=O + [OH] (hydroxyl radical), 477
C-N: O=[C]O + O=C1CCC[N]1, 448
O-H: [O]C(=O)N1CCCC1=O + [H] (hydrogen atom), 483
C-H: O=C(O)N1[CH]CCC1=O + [H] (hydrogen atom), 401
C-H: O=C(O)N1C[CH]CC1=O + [H] (hydrogen atom), 411
C-H: O=C(O)N1CC[CH]C1=O + [H] (hydrogen atom), 394

CC(=O)OC(C)N=[N+]=[N-]

C-C: [CH3] (methyl radical) + CC(N=[N+]=[N-])O[C]=O, 399
C-O: C[C]=O (acetyl radical) + CC([O])N=[N+]=[N-], 414
C-O: CC([O])=O + C[CH]N=[N+]=[N-], 348
C-C: CC(=O)O[CH]N=[N+]=[N-] + [CH3] (methyl radical), 363
C-N: C[CH]OC(C)=O + [N]=[N+]=[N-], 310
C-H: [CH2]C(=O)OC(C)N=[N+]=[N-] + [H] (hydrogen atom), 413
C-H: C[C](N=[N+]=[N-])OC(C)=O + [H] (hydrogen atom), 396
C-H: [CH2]C(N=[N+]=[N-])OC(C)=O + [H] (hydrogen atom), 437

COC(=O)C(=O)P(C)C

C-O: C[O] (methoxy radical) + CP(C)C(=O)[C]=O, 399
C-C: CO[C]=O + CP(C)[C]=O, 307
C-P: COC(=O)[C]=O + C[P]C, 274
C-P: COC(=O)C(=O)[P]C + [CH3] (methyl radical), 311
C-H: [CH2]OC(=O)C(=O)P(C)C + [H] (hydrogen atom), 416
C-H: [CH2]P(C)C(=O)C(=O)OC + [H] (hydrogen atom), 410